Geometry (computed, isolated molecules, Å, at the energy minimum)

22
C7H12O2S
C -1.669 -0.049 -0.514
H -0.819 -1.099 1.829
S 1.323 -1.330 0.707
C -0.158 -1.918 1.553
H 0.196 -2.404 2.459
H -0.221 -1.302 -2.655
C -0.034 1.572 0.572
H -0.315 1.183 -1.510
H 1.424 3.051 1.181
H 1.515 -0.303 -1.365
C -0.272 -1.516 -1.587
C -0.306 0.614 -0.571
H 0.003 1.018 1.510
H -0.702 -2.641 0.951
C 1.263 2.340 0.373
H 1.246 2.897 -0.565
O -1.609 -1.256 -1.132
C 0.635 -0.578 -0.788
H 2.118 1.664 0.352
H -0.060 -2.567 -1.415
O -2.678 0.369 -0.027
H -0.882 2.254 0.640

Structure: CC[C@@H]1C(=O)OC[C@@H]1SC

22
C7H12O2S
C -0.015 -0.369 0.468
O -0.515 1.480 1.825
H -1.984 0.141 -0.186
H 0.566 -0.085 2.578
H 1.017 -0.134 0.200
H 0.891 -2.686 2.124
H -1.414 1.571 -2.087
H -1.162 -0.428 2.306
C 1.014 -2.847 1.055
H 1.974 -2.454 0.726
C -0.943 1.798 0.576
H 0.941 2.221 -1.427
C -0.687 0.828 -1.757
H 0.983 -3.915 0.856
H 0.823 1.620 -3.076
C -0.970 0.547 -0.289
O -1.238 2.913 0.264
C -0.275 0.065 1.907
H 1.474 0.580 -1.821
S -0.330 -2.101 0.115
C 0.720 1.339 -2.029
H -0.872 -0.083 -2.328

Structure: CC[C@@H]1C(=O)OC[C@H]1SC

14
C4H6ClNO2
O -1.522 -2.050 -0.930
H 0.669 2.522 1.413
C 0.495 0.704 0.304
H 1.336 -1.705 0.337
H -0.138 2.712 -0.174
Cl -1.608 1.903 1.469
H 0.442 -3.185 0.104
C -0.483 -1.528 -0.582
N 0.576 -2.209 -0.088
H 0.287 0.109 -1.692
C -0.281 -0.026 -0.766
H -1.263 0.413 -0.910
O 1.502 0.265 0.815
C -0.012 2.075 0.699

Structure: NC(=O)CC(=O)CCl